Geometry of O=CC(=O)CC(=O)C(=O)O, C5H4O5 (calculated, isolated molecules, Å, at the energy minimum)

Rotational constants (GHz): 2.133, 1.060, 1.011

14
O=CC(=O)CC(=O)C(=O)O
O -0.0786 -1.5828 2.2925
C -0.0710 1.3290 -0.8627
C -0.3834 -1.0690 -0.0235
C -0.7284 -0.0235 -1.0475
O -0.2263 -2.2419 -0.2656
C -0.3277 -0.6046 1.4366
H 1.8281 2.3225 -0.2770
C 1.3730 1.3284 -0.3860
H -0.4596 -0.4215 -2.0262
O -0.5051 0.5428 1.7439
O 1.9600 0.2968 -0.1706
H -1.8058 0.1445 -1.0277
O -0.5997 2.3724 -1.1525
H 0.0247 -2.3932 1.7663